Bond lengths and angles of Cc1cocc1Br (calculated, gas phase, atoms numbered as in the SMILES, hydrogens last):

| bond | length (Å) |
| --- | --- |
| C1-C2 | 1.489 |
| C2:C3 | 1.356 |
| C3:O4 | 1.362 |
| O4:C5 | 1.356 |
| C5:C6 | 1.354 |
| C6-Br7 | 1.865 |
| C6:C2 | 1.434 |

| angle | value (degrees) |
| --- | --- |
| C1-C2-C3 | 128.6 |
| C1-C2-C6 | 127.1 |
| C3-C2-C6 | 104.2 |
| C2-C3-O4 | 111.6 |
| C3-O4-C5 | 106.8 |
| O4-C5-C6 | 109.6 |
| C5-C6-Br7 | 126.4 |
| C5-C6-C2 | 107.8 |
| Br7-C6-C2 | 125.8 |